Computed vibrations (isolated molecules, harmonic)

Nc1cc(/C(Cl)=N\O)cnn1, C5H5ClN4O:

Harmonic vibrations (cm^-1): 36, 107, 168, 201, 243, 273, 287, 355, 389, 431, 445, 467, 503, 541, 579, 596, 679, 731, 756, 895, 912, 920, 972, 1024, 1068, 1093, 1147, 1216, 1259, 1330, 1392, 1440, 1481, 1581, 1633, 1657, 1667, 3212, 3226, 3579, 3698, 3833
Zero-point energy: 68.6 kcal/mol
Entropy at 298.15 K (vibrations below 60 cm^-1 counted as 60): 409.3 J/(mol K)
Rotational constants (GHz): 1.638, 0.664, 0.506

Nc1cc(C(F)(F)F)c[nH]1, C5H5F3N2:

Harmonic vibrations (cm^-1): 31, 84, 116, 153, 258, 340, 373, 411, 447, 529, 564, 589, 647, 688, 696, 758, 773, 803, 823, 956, 1003, 1106, 1128, 1166, 1180, 1194, 1250, 1290, 1402, 1452, 1472, 1578, 1641, 1669, 3261, 3286, 3527, 3618, 3681
Zero-point energy: 65.7 kcal/mol
Entropy at 298.15 K (vibrations below 60 cm^-1 counted as 60): 394.5 J/(mol K)
Rotational constants (GHz): 3.128, 0.798, 0.717

Nc1cc(C(F)(F)F)ccc1O, C7H6F3NO:

Harmonic vibrations (cm^-1): 10, 96, 167, 188, 271, 303, 320, 320, 338, 366, 416, 452, 478, 542, 563, 593, 610, 636, 670, 746, 758, 791, 818, 887, 937, 940, 1080, 1110, 1157, 1171, 1184, 1206, 1271, 1309, 1345, 1364, 1396, 1494, 1572, 1646, 1665, 1678, 3175, 3190, 3226, 3575, 3684, 3849
Zero-point energy: 79.4 kcal/mol
Entropy at 298.15 K (vibrations below 60 cm^-1 counted as 60): 417.3 J/(mol K)
Rotational constants (GHz): 2.024, 0.560, 0.475

Nc1cc(C(F)F)c(O)cc1Oc1nccnn1, C10H8F2N4O2:

Harmonic vibrations (cm^-1): 24, 40, 44, 58, 108, 154, 170, 182, 259, 268, 300, 309, 317, 356, 396, 412, 431, 441, 470, 479, 546, 555, 606, 625, 635, 655, 692, 702, 742, 788, 809, 815, 868, 877, 878, 905, 920, 999, 1035, 1048, 1073, 1111, 1111, 1121, 1158, 1187, 1191, 1244, 1260, 1302, 1341, 1354, 1375, 1383, 1398, 1420, 1454, 1501, 1554, 1570, 1602, 1651, 1657, 1693, 3089, 3186, 3201, 3220, 3221, 3548, 3652, 3818
Zero-point energy: 115.2 kcal/mol
Entropy at 298.15 K (vibrations below 60 cm^-1 counted as 60): 517.4 J/(mol K)
Rotational constants (GHz): 1.090, 0.204, 0.193

Nc1cc(/C=N/[C@]2(Cl)[C@H](/C=N/C3CC3)N[C@H](O)[C@H]2N)ncn1, C13H18ClN7O:

Harmonic vibrations (cm^-1): 16, 26, 37, 49, 76, 91, 94, 104, 144, 174, 188, 194, 212, 230, 243, 265, 293, 300, 303, 330, 359, 373, 392, 410, 442, 455, 462, 482, 488, 504, 566, 579, 599, 620, 665, 679, 695, 721, 741, 774, 787, 804, 833, 838, 850, 877, 897, 915, 919, 958, 984, 990, 996, 1002, 1012, 1019, 1030, 1054, 1062, 1071, 1073, 1076, 1124, 1134, 1144, 1169, 1193, 1203, 1205, 1214, 1218, 1231, 1264, 1276, 1284, 1288, 1332, 1351, 1354, 1357, 1375, 1377, 1418, 1432, 1454, 1465, 1467, 1492, 1507, 1510, 1601, 1631, 1654, 1661, 1706, 1715, 3050, 3064, 3067, 3075, 3117, 3127, 3152, 3157, 3188, 3206, 3243, 3255, 3513, 3574, 3601, 3604, 3614, 3730
Zero-point energy: 202.4 kcal/mol
Entropy at 298.15 K (vibrations below 60 cm^-1 counted as 60): 622.3 J/(mol K)
Rotational constants (GHz): 0.332, 0.172, 0.126

Nc1cc(/C=N\[C@]2(Cl)[C@H](/C=N/C3CC3)N[C@H](O)[C@H]2N)ncn1, C13H18ClN7O:

Harmonic vibrations (cm^-1): 23, 32, 39, 46, 65, 75, 108, 125, 137, 155, 166, 183, 196, 220, 259, 264, 288, 298, 318, 333, 347, 375, 410, 416, 438, 450, 465, 487, 495, 525, 549, 571, 580, 599, 621, 672, 723, 751, 775, 779, 790, 806, 834, 838, 870, 880, 892, 904, 913, 937, 944, 966, 978, 991, 1000, 1007, 1026, 1050, 1056, 1067, 1072, 1077, 1091, 1126, 1134, 1145, 1186, 1189, 1204, 1212, 1225, 1233, 1257, 1279, 1301, 1316, 1331, 1342, 1355, 1369, 1369, 1404, 1411, 1427, 1455, 1455, 1462, 1487, 1508, 1509, 1594, 1629, 1661, 1662, 1713, 1736, 3003, 3065, 3097, 3100, 3109, 3115, 3152, 3157, 3186, 3192, 3244, 3256, 3504, 3528, 3595, 3607, 3713, 3738
Zero-point energy: 202.1 kcal/mol
Entropy at 298.15 K (vibrations below 60 cm^-1 counted as 60): 624.6 J/(mol K)
Rotational constants (GHz): 0.337, 0.198, 0.145